Bond strengths, calculated (gas phase, 298.15 K, ±0.03 eV):

**COCC(C)OC(=O)CC(F)F**

{"bond": "C-O", "radicals_formed": "methyl radical, [CH3] + CC(C[O])OC(=O)CC(F)F", "bond_dissociation_enthalpy_ev": 3.649}
{"bond": "C-C", "radicals_formed": "[CH2]OC + C[CH]OC(=O)CC(F)F", "bond_dissociation_enthalpy_ev": 3.726}
{"bond": "C-O", "radicals_formed": "methoxy radical, C[O] + [CH2]C(C)OC(=O)CC(F)F", "bond_dissociation_enthalpy_ev": 3.733}
{"bond": "C-C", "radicals_formed": "[CH2]C(=O)OC(C)COC + F[CH]F", "bond_dissociation_enthalpy_ev": 3.956}
{"bond": "C-C", "radicals_formed": "COC[CH]OC(=O)CC(F)F + methyl radical, [CH3]", "bond_dissociation_enthalpy_ev": 3.958}
{"bond": "C-O", "radicals_formed": "C[CH]COC + [O]C(=O)CC(F)F", "bond_dissociation_enthalpy_ev": 4.040}
{"bond": "C-C", "radicals_formed": "COCC(C)O[C]=O + [CH2]C(F)F", "bond_dissociation_enthalpy_ev": 4.079}
{"bond": "C-H", "radicals_formed": "CO[CH]C(C)OC(=O)CC(F)F + hydrogen atom, [H]", "bond_dissociation_enthalpy_ev": 4.092}
{"bond": "C-H", "radicals_formed": "[CH2]OCC(C)OC(=O)CC(F)F + hydrogen atom, [H]", "bond_dissociation_enthalpy_ev": 4.189}
{"bond": "C-H", "radicals_formed": "COCC(C)OC(=O)[CH]C(F)F + hydrogen atom, [H]", "bond_dissociation_enthalpy_ev": 4.279}
{"bond": "C-H", "radicals_formed": "COC[C](C)OC(=O)CC(F)F + hydrogen atom, [H]", "bond_dissociation_enthalpy_ev": 4.344}
{"bond": "C-O", "radicals_formed": "COCC(C)[O] + O=[C]CC(F)F", "bond_dissociation_enthalpy_ev": 4.404}
{"bond": "C-H", "radicals_formed": "COCC(C)OC(=O)C[C](F)F + hydrogen atom, [H]", "bond_dissociation_enthalpy_ev": 4.474}
{"bond": "C-H", "radicals_formed": "[CH2]C(COC)OC(=O)CC(F)F + hydrogen atom, [H]", "bond_dissociation_enthalpy_ev": 4.476}
{"bond": "C-F", "radicals_formed": "COCC(C)OC(=O)C[CH]F + fluorine atom, [F]", "bond_dissociation_enthalpy_ev": 5.274}

**O=C(O)c1ccc(Cc2ccccc2)s1**

{"bond": "C-H", "radicals_formed": "O=C(O)c1ccc([CH]c2ccccc2)s1 + hydrogen atom, [H]", "bond_dissociation_enthalpy_ev": 3.468}
{"bond": "C-C", "radicals_formed": "[CH2]c1ccc(C(=O)O)s1 + phenyl radical, [c]1ccccc1", "bond_dissociation_enthalpy_ev": 3.782}
{"bond": "C-C", "radicals_formed": "O=C(O)c1cc[c]s1 + benzyl radical, [CH2]c1ccccc1", "bond_dissociation_enthalpy_ev": 4.154}
{"bond": "C-O", "radicals_formed": "O=[C]c1ccc(Cc2ccccc2)s1 + hydroxyl radical, [OH]", "bond_dissociation_enthalpy_ev": 4.673}
{"bond": "O-H", "radicals_formed": "[O]C(=O)c1ccc(Cc2ccccc2)s1 + hydrogen atom, [H]", "bond_dissociation_enthalpy_ev": 4.768}
{"bond": "C-C", "radicals_formed": "O=[C]O + [c]1ccc(Cc2ccccc2)s1", "bond_dissociation_enthalpy_ev": 4.841}
{"bond": "C-H", "radicals_formed": "O=C(O)c1ccc(Cc2c[c]ccc2)s1 + hydrogen atom, [H]", "bond_dissociation_enthalpy_ev": 4.888}
{"bond": "C-H", "radicals_formed": "O=C(O)c1ccc(Cc2[c]cccc2)s1 + hydrogen atom, [H]", "bond_dissociation_enthalpy_ev": 4.895}
{"bond": "C-H", "radicals_formed": "O=C(O)c1ccc(Cc2cc[c]cc2)s1 + hydrogen atom, [H]", "bond_dissociation_enthalpy_ev": 4.900}
{"bond": "C-H", "radicals_formed": "O=C(O)c1c[c]c(Cc2ccccc2)s1 + hydrogen atom, [H]", "bond_dissociation_enthalpy_ev": 5.022}
{"bond": "C-H", "radicals_formed": "O=C(O)c1[c]cc(Cc2ccccc2)s1 + hydrogen atom, [H]", "bond_dissociation_enthalpy_ev": 5.048}

**O=C(C=CCc1ccccc1)CC(F)(F)F**

{"bond": "C-H", "radicals_formed": "O=C(C=C[CH]c1ccccc1)CC(F)(F)F + hydrogen atom, [H]", "bond_dissociation_enthalpy_ev": 3.438}
{"bond": "C-C", "radicals_formed": "O=[C]C=CCc1ccccc1 + [CH2]C(F)(F)F", "bond_dissociation_enthalpy_ev": 3.602}
{"bond": "C-C", "radicals_formed": "[CH2]C=CC(=O)CC(F)(F)F + phenyl radical, [c]1ccccc1", "bond_dissociation_enthalpy_ev": 3.709}
{"bond": "C-C", "radicals_formed": "[CH]=CC(=O)CC(F)(F)F + benzyl radical, [CH2]c1ccccc1", "bond_dissociation_enthalpy_ev": 3.917}
{"bond": "C-C", "radicals_formed": "[CH2]C(=O)C=CCc1ccccc1 + F[C](F)F", "bond_dissociation_enthalpy_ev": 3.979}
{"bond": "C-H", "radicals_formed": "O=C([CH]C(F)(F)F)C=CCc1ccccc1 + hydrogen atom, [H]", "bond_dissociation_enthalpy_ev": 4.253}
{"bond": "C-C", "radicals_formed": "O=[C]CC(F)(F)F + [CH]=CCc1ccccc1", "bond_dissociation_enthalpy_ev": 4.262}
{"bond": "C-H", "radicals_formed": "O=C(C=[C]Cc1ccccc1)CC(F)(F)F + hydrogen atom, [H]", "bond_dissociation_enthalpy_ev": 4.668}
{"bond": "C-H", "radicals_formed": "O=C([C]=CCc1ccccc1)CC(F)(F)F + hydrogen atom, [H]", "bond_dissociation_enthalpy_ev": 4.738}
{"bond": "C-H", "radicals_formed": "O=C(C=CCc1c[c]ccc1)CC(F)(F)F + hydrogen atom, [H]", "bond_dissociation_enthalpy_ev": 4.887}
{"bond": "C-H", "radicals_formed": "O=C(C=CCc1[c]cccc1)CC(F)(F)F + hydrogen atom, [H]", "bond_dissociation_enthalpy_ev": 4.889}
{"bond": "C-H", "radicals_formed": "O=C(C=CCc1cc[c]cc1)CC(F)(F)F + hydrogen atom, [H]", "bond_dissociation_enthalpy_ev": 4.901}
{"bond": "C-F", "radicals_formed": "O=C(C=CCc1ccccc1)C[C](F)F + fluorine atom, [F]", "bond_dissociation_enthalpy_ev": 5.504}

**COC(Cc1cccs1)=NCOC(F)(F)F**

{"bond": "C-O", "radicals_formed": "methyl radical, [CH3] + [O]C(Cc1cccs1)=NCOC(F)(F)F", "bond_dissociation_enthalpy_ev": 3.168}
{"bond": "C-C", "radicals_formed": "CO[C]=NCOC(F)(F)F + [CH2]c1cccs1", "bond_dissociation_enthalpy_ev": 3.475}
{"bond": "C-H", "radicals_formed": "COC([CH]c1cccs1)=NCOC(F)(F)F + hydrogen atom, [H]", "bond_dissociation_enthalpy_ev": 3.550}
{"bond": "C-N", "radicals_formed": "COC(=[N])Cc1cccs1 + [CH2]OC(F)(F)F", "bond_dissociation_enthalpy_ev": 3.596}
{"bond": "C-H", "radicals_formed": "COC(Cc1cccs1)=N[CH]OC(F)(F)F + hydrogen atom, [H]", "bond_dissociation_enthalpy_ev": 3.820}
{"bond": "C-O", "radicals_formed": "[CH2]N=C(Cc1cccs1)OC + [O]C(F)(F)F", "bond_dissociation_enthalpy_ev": 3.889}
{"bond": "C-O", "radicals_formed": "methoxy radical, C[O] + FC(F)(F)OCN=[C]Cc1cccs1", "bond_dissociation_enthalpy_ev": 4.288}
{"bond": "C-H", "radicals_formed": "[CH2]OC(Cc1cccs1)=NCOC(F)(F)F + hydrogen atom, [H]", "bond_dissociation_enthalpy_ev": 4.334}
{"bond": "C-C", "radicals_formed": "[CH2]C(=NCOC(F)(F)F)OC + [c]1cccs1", "bond_dissociation_enthalpy_ev": 4.410}
{"bond": "C-O", "radicals_formed": "COC(Cc1cccs1)=NC[O] + F[C](F)F", "bond_dissociation_enthalpy_ev": 4.434}
{"bond": "C-H", "radicals_formed": "COC(Cc1c[c]cs1)=NCOC(F)(F)F + hydrogen atom, [H]", "bond_dissociation_enthalpy_ev": 5.011}
{"bond": "C-H", "radicals_formed": "COC(Cc1[c]ccs1)=NCOC(F)(F)F + hydrogen atom, [H]", "bond_dissociation_enthalpy_ev": 5.027}
{"bond": "C-H", "radicals_formed": "COC(Cc1cc[c]s1)=NCOC(F)(F)F + hydrogen atom, [H]", "bond_dissociation_enthalpy_ev": 5.103}
{"bond": "C-F", "radicals_formed": "COC(Cc1cccs1)=NCO[C](F)F + fluorine atom, [F]", "bond_dissociation_enthalpy_ev": 5.540}